# Computed bonds broken and formed (gas phase, 298.15 K, bond dissociation enthalpies in kJ/mol, from a machine-learned potential, ±1.8 kJ/mol)

NCC=NCBr + N (ammonia) -> NCBr + N=CCN: ΔH 4 kJ/mol
  broken: C-N in NCC=NCBr 310, N-H in N (ammonia) 449
  formed: C-N in NCBr 377, N-H in N=CCN 378